# Conformers of C[C@@H]1C[C@H]2CCNCN[C@@H]2C1, computed (isolated molecules, atoms numbered as in the SMILES, hydrogens last, from a machine-learned potential, ±0.4 kJ/mol)

{"conformer": "1", "shape": "differs in other angles", "energy_above_the_lowest_kj_per_mol": 0.0}
{"conformer": "2", "shape": "differs in other angles", "energy_above_the_lowest_kj_per_mol": 2.2}
{"conformer": "3", "shape": "differs in other angles", "energy_above_the_lowest_kj_per_mol": 8.5}
{"conformer": "4", "shape": "differs in other angles", "energy_above_the_lowest_kj_per_mol": 17.9}